# Computed reaction thermochemistry (gas phase, 298.15 K, from a machine-learned potential, ±0.7 kcal/mol)

| reaction | type | heat of reaction (kcal/mol) | ΔG (kcal/mol) |
| --- | --- | --- | --- |
| C=CCC1CN1C1CCC1 + hydrogen ([H][H]) → C=CCC1CN1CCCC | opening of the four-membered ring with hydrogen | -32.6 | -25.5 |
| C=CCC1CN1C1CCC1 + methane (C) → ethylene (C=C) + CCC1CN1C1CCC1 | exchange of groups with methane | 5.0 | 4.1 |
| C=CCC1CN1C1CCC1 + hydrogen chloride (Cl) → ClCCCC1CN1C1CCC1 | addition of hydrogen chloride to the C=C bond | -15.3 | -4.1 |
| C=CCC1CN1C1CCC1 + chlorine (ClCl) → C=CCC1CN1C1CCC1Cl + hydrogen chloride (Cl) | chlorination of a saturated carbon | -32.3 | -31.7 |
| C=CCC1CN1C1CCC1 + bromine (BrBr) → BrCC(Br)CC1CN1C1CCC1 | addition of bromine to the C=C bond | -31.0 | -19.0 |
| C=CCC1CN1C1CCC1 + hydrogen ([H][H]) → CCCC1CN1C1CCC1 | hydrogenation of the C=C bond | -30.2 | -21.6 |
| C=CCC1CN1C1CCC1 + hydrogen ([H][H]) → C=CCC1CN1C(C)CC | opening of the four-membered ring with hydrogen | -35.9 | -28.5 |
| C=CCC1CN1C1CCC1 + hydrogen chloride (Cl) → CC(Cl)CC1CN1C1CCC1 | addition of hydrogen chloride to the C=C bond | -17.7 | -6.4 |
| CC(=O)OC(N)C(=O)NCCO → CC(=O)OC(N)C(=O)NCC=O + hydrogen ([H][H]) | loss of hydrogen from the alcohol | 19.2 | 9.3 |
| CC(=O)OC(N)C(=O)NCCO + methane (C) → CC(=O)NCCO + CC(=O)OCN | exchange of groups with methane | 5.4 | 0.7 |
| CC(=O)OC(N)C(=O)NCCO + water (O) → acetic acid (CC(=O)O) + NC(O)C(=O)NCCO | hydrolysis of the C(=O)-O bond | -0.1 | -2.3 |
| CC(=O)OC(N)C(=O)NCCO + chlorine (ClCl) → CC(=O)OC(N)(Cl)C(=O)NCCO + hydrogen chloride (Cl) | chlorination of a saturated carbon | -29.2 | -28.7 |
| CC(=O)OC(N)C(=O)NCCO → C=CNC(=O)C(N)OC(C)=O + water (O) | loss of water | 8.6 | -3.7 |
| CC(=O)OC(N)C(=O)NCCO + water (O) → CC(=O)OC(N)C(=O)O + ethanolamine (NCCO) | hydrolysis of the C(=O)-N bond | 10.0 | 8.2 |
| CC(=O)OC(N)C(=O)NCCO + chlorine (ClCl) → CC(=O)OC(N)C(=O)NCC(O)Cl + hydrogen chloride (Cl) | chlorination of a saturated carbon | -31.9 | -32.1 |
| FC(F)C1C=COC1 + chlorine (ClCl) → FC(F)(Cl)C1C=COC1 + hydrogen chloride (Cl) | chlorination of a saturated carbon | -30.4 | -29.1 |
| FC(F)C1C=COC1 + chlorine (ClCl) → FC(F)C1C=COC1Cl + hydrogen chloride (Cl) | chlorination of a saturated carbon | -31.1 | -30.1 |
| FC(F)C1C=COC1 + bromine (BrBr) → FC(F)C1COC(Br)C1Br | addition of bromine to the C=C bond | -25.5 | -13.6 |
| FC(F)C1C=COC1 + hydrogen bromide (Br) → FC(F)C1COCC1Br | addition of hydrogen bromide to the C=C bond | -11.1 | -0.1 |
| FC(F)C1C=COC1 + hydrogen bromide (Br) → FC(F)C1COC(Br)C1 | addition of hydrogen bromide to the C=C bond | -17.7 | -6.3 |
| FC(F)C1C=COC1 + hydrogen chloride (Cl) → FC(F)C1COC(Cl)C1 | addition of hydrogen chloride to the C=C bond | -16.2 | -4.9 |
| FC(F)C1C=COC1 + hydrogen ([H][H]) → FC(F)C1CCOC1 | hydrogenation of the C=C bond | -25.7 | -16.7 |
| FC(F)C1C=COC1 + water (O) → OC1COCC1C(F)F | addition of water to the C=C bond | -6.0 | 5.7 |
| CC(=O)c1ccnc(C(F)(F)F)n1 + chlorine (ClCl) → CC(=O)c1nc(C(F)(F)F)ncc1Cl + hydrogen chloride (Cl) | chlorination of the aromatic ring | -22.4 | -21.8 |
| CC(=O)c1ccnc(C(F)(F)F)n1 + chlorine (ClCl) → O=C(CCl)c1ccnc(C(F)(F)F)n1 + hydrogen chloride (Cl) | chlorination of a saturated carbon | -23.3 | -22.6 |
| CC(=O)c1ccnc(C(F)(F)F)n1 + hydroxylamine (NO) → CC(=NO)c1ccnc(C(F)(F)F)n1 + water (O) | oxime formation | -12.9 | -11.3 |
| CC(=O)c1ccnc(C(F)(F)F)n1 + chlorine (ClCl) → CC(=O)c1cc(Cl)nc(C(F)(F)F)n1 + hydrogen chloride (Cl) | chlorination of the aromatic ring | -29.4 | -28.8 |
| CC(=O)c1ccnc(C(F)(F)F)n1 + hydrogen ([H][H]) → CC(O)c1ccnc(C(F)(F)F)n1 | hydrogenation of the C=O bond | -15.7 | -6.5 |
| CC(=O)c1ccnc(C(F)(F)F)n1 + methylamine (CN) → CN=C(C)c1ccnc(C(F)(F)F)n1 + water (O) | imine formation with methylamine | -3.4 | -2.3 |
| CC(=O)c1ccnc(C(F)(F)F)n1 + methane (C) → CC(=O)c1ccnc(C)n1 + fluoroform (FC(F)F) | exchange of groups with methane | -1.7 | -4.3 |